# Tautomers, calculated (isolated molecules, 298.15 K, ±0.2 to 0.7 kcal/mol)

tautomer A,tautomer B,ΔH (A to B) (kcal/mol),ΔG (A to B) (kcal/mol)
CC(C)(C)C1CC(=[N+]([O-])O)CO1,CC(C)(C)C1CC([N+](=O)[O-])CO1,-11.3,-10.7
C=C(O)NC1=NCCO1,CC(=O)NC1=NCCO1,-17.7,-18.3
CC(=O)N=C1NCCO1,CC(=O)NC1=NCCO1,0.7,0.2
CC(O)=NC1=NCCO1,CC(=O)NC1=NCCO1,-3.3,-4.0
C=C(O)N=C1NCCO1,CC(=O)NC1=NCCO1,-21.9,-23.0
C=CC(CO)N=CCCCO,C=CC(CO)NC=CCCO,6.2,5.7
CC(C)(C)c1ccc2[nH]c(C(=O)O)nc2c1,CC(C)(C)c1ccc2nc(C(=O)O)[nH]c2c1,-0.2,-0.2
CC(C)(C)c1ccc2c(c1)=NC(C(=O)O)N=2,CC(C)(C)c1ccc2nc(C(=O)O)[nH]c2c1,-35.8,-35.2
CC(C)(C)c1ccc2c(c1)=NC(=C(O)O)N=2,CC(C)(C)c1ccc2nc(C(=O)O)[nH]c2c1,-27.3,-27.5
O=P(O)(O)OCC=CC=CO,O=CCC=CCOP(=O)(O)O,-8.5,-8.5
CSC=CO,CSCC=O,-5.0,-5.2